# Bond lengths and angles, calculated (isolated molecules, atoms numbered as in the SMILES, hydrogens last)

## C=C/C=C\CO[C@@H](C=C)c1ccc(C#N)cc1

bond     length (Å)
C1=C2    1.339
C2-C3    1.455
C3=C4    1.343
C4-C5    1.496
C5-O6    1.425
O6-C7    1.413
C7-C8    1.501
C8=C9    1.330
C7-C10   1.517
C10:C11  1.396
C11:C12  1.385
C12:C13  1.399
C13-C14  1.435
C14#N15  1.158
C13:C16  1.394
C16:C17  1.390
C17:C10  1.391

angle        value (degrees)
C1-C2-C3     122.5
C2-C3-C4     126.7
C3-C4-C5     126.5
C4-C5-O6     111.9
C5-O6-C7     113.4
O6-C7-C8     108.7
O6-C7-C10    111.6
C8-C7-C10    110.4
C7-C8-C9     124.6
C7-C10-C11   119.6
C7-C10-C17   120.9
C11-C10-C17  119.5
C10-C11-C12  120.5
C11-C12-C13  119.6

## CC[C@@H](CCO)N(C)c1conc1NC

bond     length (Å)
C1-C2    1.521
C2-C3    1.530
C3-C4    1.533
C4-C5    1.521
C5-O6    1.418
C3-N7    1.476
N7-C8    1.453
N7-C9    1.391
C9:C10   1.361
C10:O11  1.350
O11:N12  1.395
N12:C13  1.310
C13-N14  1.378
N14-C15  1.456
C13:C9   1.440

angle        value (degrees)
C1-C2-C3     113.6
C2-C3-C4     110.2
C2-C3-N7     109.7
C4-C3-N7     115.3
C3-C4-C5     116.5
C4-C5-O6     114.1
C3-N7-C8     116.0
C3-N7-C9     117.7
C8-N7-C9     113.7
N7-C9-C10    130.1
N7-C9-C13    127.0
C10-C9-C13   102.6
C9-C10-O11   110.9
C10-O11-N12  108.5

## C=CCCCCSC

bond   length (Å)
C1=C2  1.332
C2-C3  1.496
C3-C4  1.531
C4-C5  1.524
C5-C6  1.525
C6-S7  1.807
S7-C8  1.800

angle     value (degrees)
C1-C2-C3  124.8
C2-C3-C4  112.6
C3-C4-C5  113.8
C4-C5-C6  114.7
C5-C6-S7  115.5
C6-S7-C8  99.7

## CN(C)c1cccc(C(=O)OCC(N)=O)c1

bond     length (Å)
C1-N2    1.449
N2-C3    1.448
N2-C4    1.385
C4:C5    1.407
C5:C6    1.388
C6:C7    1.388
C7:C8    1.393
C8-C9    1.485
C9=O10   1.204
C9-O11   1.352
O11-C12  1.430
C12-C13  1.513
C13-N14  1.351
C13=O15  1.215
C8:C16   1.391
C16:C4   1.402

angle      value (degrees)
C1-N2-C3   115.9
C1-N2-C4   117.6
C3-N2-C4   117.7
N2-C4-C5   121.4
N2-C4-C16  121.1
C5-C4-C16  117.5
C4-C5-C6   121.0
C5-C6-C7   121.2
C6-C7-C8   118.2
C7-C8-C9   122.2
C7-C8-C16  121.2
C9-C8-C16  116.6
C8-C9-O10  124.9
C8-C9-O11  112.4

## C1CS[C@@H]2OCC[C@@H]3OCC[C@]32C1

bond     length (Å)
C1-C2    1.520
C2-S3    1.810
S3-C4    1.794
C4-O5    1.424
O5-C6    1.425
C6-C7    1.531
C7-C8    1.503
C8-O9    1.411
O9-C10   1.439
C10-C11  1.547
C11-C12  1.528
C12-C13  1.534
C13-C1   1.527
C12-C4   1.524
C12-C8   1.529

angle       value (degrees)
C2-C1-C13   111.8
C1-C2-S3    112.4
C2-S3-C4    98.2
S3-C4-O5    109.1
S3-C4-C12   114.3
O5-C4-C12   108.6
C4-O5-C6    113.4
O5-C6-C7    113.4
C6-C7-C8    105.3
C7-C8-O9    116.5
C7-C8-C12   112.7
O9-C8-C12   104.6
C8-O9-C10   105.4
O9-C10-C11  107.3

## CN(C)C#CCOc1ccccc1

bond     length (Å)
C1-N2    1.457
N2-C3    1.458
N2-C4    1.346
C4#C5    1.209
C5-C6    1.458
C6-O7    1.424
O7-C8    1.362
C8:C9    1.396
C9:C10   1.385
C10:C11  1.394
C11:C12  1.386
C12:C13  1.394
C13:C8   1.392

angle        value (degrees)
C1-N2-C3     113.7
C1-N2-C4     114.9
C3-N2-C4     114.7
N2-C4-C5     178.3
C4-C5-C6     177.6
C5-C6-O7     113.8
C6-O7-C8     117.3
O7-C8-C9     115.3
O7-C8-C13    124.7
C9-C8-C13    120.0
C8-C9-C10    120.0
C9-C10-C11   120.5
C10-C11-C12  119.1
C11-C12-C13  121.1